## Reaction energies, calculated (gas phase, 298.15 K, machine-learned potential, ±3 kJ/mol)

reaction: type; reaction enthalpy (kJ/mol)
- Fc1cocc1Br + ClCl → Fc1c(Br)coc1Cl + Cl: chlorination of the aromatic ring; -104
- Fc1cocc1Br + O[N+](=O)[O-] → O=[N+]([O-])c1occ(Br)c1F + O: nitration of the aromatic ring with nitric acid; -90
- Fc1cocc1Br + Cl → Fc1cocc1Cl + Br: exchange of bromine for chlorine; 7
- Fc1cocc1Br + O[N+](=O)[O-] → O=[N+]([O-])c1occ(F)c1Br + O: nitration of the aromatic ring with nitric acid; -90
- Fc1cocc1Br + ClCl → Fc1coc(Cl)c1Br + Cl: chlorination of the aromatic ring; -108
- O=C(CC1CSCN1)c1ccccc1Cl + ClCl → O=C(CC1CSCN1)c1cc(Cl)ccc1Cl + Cl: chlorination of the aromatic ring; -120
- O=C(CC1CSCN1)c1ccccc1Cl + O → OC(O)(CC1CSCN1)c1ccccc1Cl: hydration of the carbonyl group; -32
- O=C(CC1CSCN1)c1ccccc1Cl + O[N+](=O)[O-] → O=C(CC1CSCN1)c1cccc([N+](=O)[O-])c1Cl + O: nitration of the aromatic ring with nitric acid; -92
- O=C(CC1CSCN1)c1ccccc1Cl + ClCl → O=C(CC1CSC(Cl)N1)c1ccccc1Cl + Cl: chlorination of a saturated carbon; -123
- O=C(CC1CSCN1)c1ccccc1Cl + C → CCC1CSCN1 + O=Cc1ccccc1Cl: exchange of groups with methane; 27
- O=C(CC1CSCN1)c1ccccc1Cl + CO → COC(O)(CC1CSCN1)c1ccccc1Cl: addition of methanol to the carbonyl group; -29
- O=C(CC1CSCN1)c1ccccc1Cl + ClCl → O=C(CC1NCSC1Cl)c1ccccc1Cl + Cl: chlorination of a saturated carbon; -131
- O=C(CC1CSCN1)c1ccccc1Cl + [H][H] → OC(CC1CSCN1)c1ccccc1Cl: hydrogenation of the C=O bond; -82
- OB(O)c1cc[nH]c1 + ClCl → OB(O)c1cc[nH]c1Cl + Cl: chlorination of the aromatic ring; -112
- OB(O)c1cc[nH]c1 + O[N+](=O)[O-] → O=[N+]([O-])c1[nH]ccc1B(O)O + O: nitration of the aromatic ring with nitric acid; -115
- OB(O)c1cc[nH]c1 + ClCl → OB(O)c1c[nH]cc1Cl + Cl: chlorination of the aromatic ring; -135
- OB(O)c1cc[nH]c1 + O[N+](=O)[O-] → O=[N+]([O-])c1cc(B(O)O)c[nH]1 + O: nitration of the aromatic ring with nitric acid; -132
- C=Cc1cc(C2CC2)c(-c2ccccc2)o1 + O[N+](=O)[O-] → C=Cc1cc(C2CC2)c(-c2cccc([N+](=O)[O-])c2)o1 + O: nitration of the aromatic ring with nitric acid; -130
- C=Cc1cc(C2CC2)c(-c2ccccc2)o1 + Cl → ClCCc1cc(C2CC2)c(-c2ccccc2)o1: addition of hydrogen chloride to the C=C bond; -47
- C=Cc1cc(C2CC2)c(-c2ccccc2)o1 + Cl → CC(Cl)c1cc(C2CC2)c(-c2ccccc2)o1: addition of hydrogen chloride to the C=C bond; -51
- C=Cc1cc(C2CC2)c(-c2ccccc2)o1 + O[N+](=O)[O-] → C=Cc1oc(-c2ccccc2)c(C2CC2)c1[N+](=O)[O-] + O: nitration of the aromatic ring with nitric acid; -114
- C=Cc1cc(C2CC2)c(-c2ccccc2)o1 + ClCl → C=Cc1cc(C2CC2Cl)c(-c2ccccc2)o1 + Cl: chlorination of a saturated carbon; -121
- C=Cc1cc(C2CC2)c(-c2ccccc2)o1 + [H][H] → C=Cc1cc(C(C)C)c(-c2ccccc2)o1: opening of the three-membered ring with hydrogen; -154
- C=Cc1cc(C2CC2)c(-c2ccccc2)o1 + C → C=C + Cc1cc(C2CC2)c(-c2ccccc2)o1: exchange of groups with methane; 33
- C=Cc1cc(C2CC2)c(-c2ccccc2)o1 + [H][H] → C=Cc1cc(CCC)c(-c2ccccc2)o1: opening of the three-membered ring with hydrogen; -150
- CCc1cc(C)cc(OC)c1 + ClCl → CCc1cc(CCl)cc(OC)c1 + Cl: chlorination of a saturated carbon; -115
- CCc1cc(C)cc(OC)c1 + ClCl → CCc1cc(C)cc(OC)c1Cl + Cl: chlorination of the aromatic ring; -118
- CCc1cc(C)cc(OC)c1 + ClCl → CCc1cc(C)c(Cl)c(OC)c1 + Cl: chlorination of the aromatic ring; -119
- CCc1cc(C)cc(OC)c1 + O[N+](=O)[O-] → CCc1cc(OC)cc(C)c1[N+](=O)[O-] + O: nitration of the aromatic ring with nitric acid; -120
- CCc1cc(C)cc(OC)c1 + C → CC + COc1cc(C)cc(C)c1: exchange of groups with methane; 11
- CCc1cc(C)cc(OC)c1 + O[N+](=O)[O-] → CCc1cc(C)c([N+](=O)[O-])c(OC)c1 + O: nitration of the aromatic ring with nitric acid; -108
- CCc1cc(C)cc(OC)c1 + ClCl → COc1cc(C)cc(CCCl)c1 + Cl: chlorination of a saturated carbon; -122